Geometry and vibrations (computed, gas phase, Å, at the energy minimum)

**CS(=O)(=O)[C@H](O)C(=O)CCc1ccccc1, C11H14O4S**

Harmonic vibrations (cm^-1): 45, 52, 58, 76, 93, 120, 175, 188, 191, 217, 253, 288, 321, 351, 358, 376, 410, 418, 463, 500, 505, 538, 564, 580, 628, 667, 704, 712, 762, 775, 834, 860, 863, 924, 960, 970, 976, 985, 989, 1007, 1018, 1020, 1050, 1086, 1108, 1128, 1173, 1185, 1191, 1202, 1232, 1236, 1249, 1304, 1332, 1351, 1359, 1376, 1379, 1411, 1432, 1452, 1461, 1465, 1485, 1494, 1534, 1631, 1653, 1756, 3030, 3045, 3058, 3059, 3107, 3122, 3164, 3176, 3176, 3179, 3189, 3198, 3207, 3665
Zero-point energy: 6.502 eV
Entropy at 298.15 K (vibrations below 60 cm^-1 counted as 60): 523.3 J/(mol K)
Rotational constants (GHz): 0.742, 0.397, 0.337

30
CS(=O)(=O)[C@H](O)C(=O)CCc1ccccc1 C11H14O4S
C 0.9337 -1.5954 1.2409
S -0.4607 -1.1557 2.2243
O -0.4523 0.2624 2.4548
O -0.5463 -2.0566 3.3298
C -1.8795 -1.5192 1.1311
O -1.9237 -2.8780 0.8743
C -1.8050 -0.7278 -0.1742
O -1.5837 -1.3586 -1.1871
C -2.0412 0.7554 -0.1644
C -1.2863 1.4636 -1.2894
C 0.2065 1.3178 -1.1379
C 0.8741 1.9438 -0.0835
C 2.2441 1.7834 0.0849
C 2.9684 0.9910 -0.8007
C 2.3135 0.3612 -1.8533
C 0.9406 0.5233 -2.0177
H 1.7961 -1.4706 1.8919
H 1.0061 -0.9280 0.3845
H 0.8303 -2.6352 0.9438
H -2.7309 -1.1891 1.7349
H -1.7438 -2.9610 -0.0756
H -1.7725 1.1535 0.8125
H -3.1215 0.8902 -0.2818
H -1.5981 1.0552 -2.2493
H -1.5610 2.5189 -1.2745
H 0.3172 2.5504 0.6188
H 2.7442 2.2741 0.9081
H 4.0343 0.8667 -0.6713
H 2.8678 -0.2574 -2.5451
H 0.4296 0.0217 -2.8287

**CS(=O)(=O)[C@H](O)C(=O)CN, C4H9NO4S**

Harmonic vibrations (cm^-1): 42, 101, 124, 151, 181, 196, 217, 252, 285, 328, 348, 370, 444, 509, 521, 524, 556, 618, 743, 780, 871, 880, 958, 974, 986, 1071, 1122, 1154, 1179, 1192, 1271, 1316, 1341, 1349, 1370, 1407, 1438, 1454, 1466, 1470, 1663, 1776, 3002, 3067, 3093, 3118, 3171, 3192, 3521, 3616, 3657
Zero-point energy: 3.994 eV
Entropy at 298.15 K (vibrations below 60 cm^-1 counted as 60): 431.3 J/(mol K)
Rotational constants (GHz): 1.621, 1.047, 0.819

19
CS(=O)(=O)[C@H](O)C(=O)CN C4H9NO4S
C 0.5826 1.7360 -2.0571
S 0.8356 0.8972 -0.5287
O 1.1811 1.8584 0.4752
O 1.6932 -0.2362 -0.7564
C -0.8286 0.2650 -0.1497
O -1.7442 1.2956 -0.2612
C -0.7999 -0.2820 1.2808
O -1.4442 0.3153 2.1114
C 0.0352 -1.4973 1.5980
N 0.1090 -2.4157 0.4689
H 0.2644 1.0162 -2.8058
H -0.1583 2.5137 -1.9064
H 1.5500 2.1586 -2.3184
H -1.0257 -0.5373 -0.8615
H -1.9631 1.5423 0.6523
H -0.4384 -1.9776 2.4513
H 1.0094 -1.1204 1.9316
H 0.2494 -3.3583 0.7990
H 0.8924 -2.1732 -0.1234